Calculated isomers of C8H15N5O3S (gas phase, 298.15 K, from a machine-learned potential, ±0.7 kcal/mol):

isomer: ΔH relative to the lowest isomer listed (kcal/mol)
CO/N=C(/C(=O)O)[C@@H]1S[C@H](NN)N[C@@H]2C[C@@]21N: 82.5
OCCn1nnnc1[C@@H](O)CC[C@@]1(NO)CS1: 74.5
CO[C@]1(NS(=O)(=O)c2cnc[nH]2)C[C@@H](NN)C1: 53.5
CCN(C)[C@@H](CS(C)(=O)=O)n1nnnc1C=O: 51.6
CC(C)[C@@](CO)(Oc1nc(NN)ns1)C(N)=O: 7.3
CC(C)[C@@H](N(C)C(N)=O)S(=O)(=O)c1ncn[nH]1: 0.0